## Acidities of CC(=O)NC1CCC(=O)C(F)C1, calculated (gas phase, 298.15 K, machine-learned potential, ±0.5 kcal/mol)

ion formed: atom; deprotonation enthalpy (kcal/mol)
- CC(=O)[N-]C1CCC(=O)C(F)C1: N; 348.9
- CC(=O)NC1C[CH-]C(=O)C(F)C1: C; 353.8
- CC(=O)NC1CCC(=O)[C-](F)C1: C; 359.3
- [CH2-]C(=O)NC1CCC(=O)C(F)C1: C; 368.4